Computed positions (Å) and forces (eV/Å, ±0.009), distorted molecules. Atoms in the order of the SMILES, hydrogens last

C=CO[C@H](/C=C/S)c1ccc(C#N)cc1:

Energy above the relaxed shape: 2.31 eV

atom	x (Å)	y (Å)	z (Å)	Fx (eV/Å)	Fy (eV/Å)	Fz (eV/Å)
C1	3.10	0.44	0.46	-4.54	1.20	-1.63
C2	2.48	0.00	1.57	1.98	-0.61	-0.10
O3	1.21	0.05	1.95	-2.35	-0.04	-0.54
C4	0.17	0.70	1.08	3.85	1.01	-2.07
C5	-1.03	0.88	1.85	-0.34	3.79	0.07
C6	-1.52	2.14	2.06	-2.31	-4.76	1.88
S7	-3.01	2.54	2.97	0.31	-2.00	-0.42
C8	-0.07	-0.02	-0.27	1.69	-6.13	6.75
C9	-0.34	0.56	-1.41	-1.14	3.04	-1.27
C10	-0.71	-0.12	-2.51	0.67	-3.46	-1.90
C11	-0.56	-1.60	-2.51	-1.38	3.32	-1.30
C12	-0.95	-2.36	-3.68	0.83	1.43	1.94
N13	-1.25	-2.92	-4.62	-0.55	-1.04	-1.62
C14	-0.24	-2.21	-1.36	0.40	-0.49	4.33
C15	-0.01	-1.49	-0.09	-1.99	4.34	-9.17
H16	4.11	0.34	0.30	1.81	-0.27	-0.12
H17	2.44	0.90	-0.43	1.80	-0.98	2.15
H18	3.06	-0.55	2.33	-0.46	0.65	-0.52
H19	0.73	1.62	0.74	-1.10	-0.14	0.71
H20	-1.49	0.02	2.18	-1.14	-1.72	0.86
H21	-1.05	2.94	1.68	1.89	3.22	-1.36
H22	-3.44	1.19	3.13	0.56	1.80	-0.17
H23	-0.40	1.65	-1.33	0.00	0.03	-0.58
H24	-0.98	0.36	-3.43	-0.12	0.11	-0.15
H25	-0.29	-3.29	-1.27	0.32	-0.02	-0.29
H26	0.27	-2.00	0.69	1.33	-2.29	4.53

O=C(CO)C(=O)CCCl:

Energy above the relaxed shape: 0.20 eV

atom	x (Å)	y (Å)	z (Å)	Fx (eV/Å)	Fy (eV/Å)	Fz (eV/Å)
O1	-1.93	-0.55	0.17	0.39	-0.02	-0.28
C2	-0.99	0.00	0.71	-0.53	0.32	1.57
C3	-1.15	0.61	2.10	-0.46	0.26	0.08
O4	-2.48	0.41	2.61	1.42	0.14	-0.69
C5	0.39	0.15	0.06	-1.32	-0.12	-1.00
O6	1.26	0.75	0.63	0.71	0.32	0.62
C7	0.48	-0.42	-1.32	1.02	-2.28	0.71
C8	1.90	-0.25	-1.84	-0.44	0.99	-0.45
Cl9	2.03	-0.99	-3.46	0.07	-0.10	-0.07
H10	-0.93	1.69	2.01	-0.19	-0.28	0.05
H11	-0.40	0.22	2.79	-0.09	-0.12	-0.14
H12	-2.89	-0.10	1.90	-0.46	-0.13	-0.02
H13	-0.27	-0.04	-1.97	-0.39	0.41	-0.32
H14	0.22	-1.53	-1.19	0.40	1.47	-0.33
H15	2.13	0.83	-1.98	-0.03	-0.96	0.27
H16	2.65	-0.72	-1.21	-0.08	0.11	0.00

CCCO[SiH2]N:

Energy above the relaxed shape: 0.29 eV

atom	x (Å)	y (Å)	z (Å)	Fx (eV/Å)	Fy (eV/Å)	Fz (eV/Å)
C1	-2.23	0.92	-0.90	2.45	1.44	-0.67
C2	-1.49	1.03	0.44	0.56	1.91	-0.19
C3	-0.01	0.65	0.40	-1.22	0.67	-1.42
O4	0.06	-0.71	0.01	0.20	-0.27	0.06
Si5	1.48	-1.38	-0.39	0.59	-1.22	0.19
N6	2.68	-1.52	0.84	-2.32	-1.93	-0.43
H7	-3.24	1.26	-0.81	-0.55	0.10	-0.07
H8	-2.16	-0.08	-1.26	-0.25	-0.64	-0.25
H9	-1.66	1.58	-1.68	-1.17	-1.04	1.28
H10	-1.50	2.11	0.78	-0.14	-0.98	-0.26
H11	-1.98	0.46	1.20	-0.38	-0.51	0.55
H12	0.49	1.29	-0.36	-0.12	-0.38	0.47
H13	0.45	0.81	1.35	0.35	0.04	0.67
H14	2.15	-0.62	-1.43	0.06	0.34	-0.28
H15	1.10	-2.75	-0.85	0.12	0.49	0.22
H16	2.57	-2.16	1.62	0.04	0.20	-0.22
H17	3.36	-0.87	1.01	1.78	1.76	0.36

C/C(=C\c1cccs1)[N+](=O)[O-]:

Energy above the relaxed shape: 7.56 eV

atom	x (Å)	y (Å)	z (Å)	Fx (eV/Å)	Fy (eV/Å)	Fz (eV/Å)
C1	-2.01	-0.30	0.11	-8.19	-4.10	-5.56
C2	-1.19	0.09	1.01	11.03	3.47	10.31
C3	0.32	0.29	1.14	-11.60	-7.78	-12.53
C4	1.03	0.24	-0.03	1.31	-1.39	-4.78
C5	0.98	-0.46	-1.33	-8.67	-3.81	6.22
C6	1.91	-0.37	-2.22	1.32	9.70	9.40
C7	2.83	0.54	-1.77	2.71	3.32	0.48
S8	2.32	1.22	-0.23	3.51	1.27	-1.17
N9	-1.70	0.18	2.55	-11.55	-7.30	-14.32
O10	-1.13	0.69	3.29	9.13	7.41	12.11
O11	-2.92	-0.21	2.61	1.77	0.13	0.63
H12	-1.74	-0.10	-0.87	1.02	0.59	-1.94
H13	-3.10	0.02	0.16	1.43	0.10	0.60
H14	-2.15	-1.40	0.12	0.08	0.03	0.03
H15	0.54	0.74	1.85	4.31	7.08	12.02
H16	0.12	-1.26	-1.40	1.80	1.53	-0.11
H17	2.10	-0.87	-2.89	2.54	-8.99	-12.33
H18	3.76	1.03	-2.26	-1.98	-1.25	0.93

O=Cc1cccc(/C=C\CO)c1:

Energy above the relaxed shape: 5.34 eV

atom	x (Å)	y (Å)	z (Å)	Fx (eV/Å)	Fy (eV/Å)	Fz (eV/Å)
O1	4.11	-1.08	0.16	-5.40	0.72	1.79
C2	2.92	-0.83	0.58	1.95	0.75	-2.38
C3	1.52	-0.83	-0.30	19.14	-6.86	-5.61
C4	1.68	-1.41	-1.57	-0.97	-0.13	1.55
C5	0.50	-1.63	-2.23	1.51	-0.97	-6.67
C6	-0.62	-0.93	-1.90	2.44	0.06	5.86
C7	-0.56	-0.43	-0.51	-10.46	1.61	-6.36
C8	-2.02	0.20	-0.12	3.67	2.03	3.69
C9	-2.20	1.23	0.86	-0.21	-3.42	-3.50
C10	-1.11	2.11	1.33	-3.87	-1.70	3.23
O11	-0.47	1.57	2.49	-1.71	-0.01	2.19
C12	0.53	-0.42	0.16	-9.50	7.40	12.91
H13	2.69	-0.35	1.58	0.63	-0.73	-0.46
H14	2.63	-1.71	-1.94	0.66	-0.37	-0.09
H15	0.62	-2.10	-3.41	-0.60	1.11	3.50
H16	-1.50	-0.93	-2.41	-2.64	0.01	-1.69
H17	-2.83	-0.39	-0.43	-1.08	-0.62	-0.52
H18	-3.24	1.38	1.22	0.85	0.17	-0.32
H19	-0.33	2.23	0.77	3.91	0.68	-4.18
H20	-1.61	3.02	1.49	-0.01	1.57	0.69
H21	-1.20	1.44	3.17	1.48	0.11	-1.00
H22	0.48	0.08	1.28	0.21	-1.40	-2.64

CC(=O)N[C@H]1COC(=O)[C@@H]1c1ccc(C#N)cc1:

Energy above the relaxed shape: 2.20 eV

atom	x (Å)	y (Å)	z (Å)	Fx (eV/Å)	Fy (eV/Å)	Fz (eV/Å)
C1	4.38	0.91	-0.86	-2.07	0.89	-3.16
C2	2.90	0.87	-0.41	4.99	0.64	0.91
O3	2.64	0.96	0.75	-0.81	0.16	3.42
N4	2.03	0.76	-1.30	-4.72	-1.07	-8.34
C5	0.54	0.68	-1.03	2.70	-0.07	-0.16
C6	-0.31	0.69	-2.22	-0.07	0.60	-3.11
O7	-0.39	-0.65	-2.72	-0.09	-0.70	0.76
C8	-0.15	-1.54	-1.61	0.24	7.40	-2.35
O9	-0.14	-2.65	-1.73	-0.30	-7.13	-0.56
C10	0.19	-0.66	-0.51	2.15	-3.05	3.73
C11	-0.88	-0.68	0.49	-1.01	2.51	3.56
C12	-2.19	-1.16	0.32	2.95	0.16	-2.82
C13	-3.18	-0.96	1.18	-2.83	-1.48	2.64
C14	-2.96	-0.46	2.49	0.59	1.00	-1.19
C15	-4.02	-0.27	3.44	-1.27	-0.24	1.04
N16	-4.89	-0.15	4.21	1.48	-0.10	-1.28
C17	-1.69	0.07	2.71	1.28	1.26	0.64
C18	-0.64	0.06	1.74	-1.27	-1.95	-0.24
H19	4.86	1.74	-0.42	0.45	0.88	0.40
H20	4.80	0.04	-0.50	1.17	-1.94	0.68
H21	4.48	0.95	-2.03	-0.03	-0.06	2.15
H22	2.30	0.64	-2.37	-0.62	0.36	3.27
H23	0.38	1.43	-0.32	-0.59	1.08	0.93
H24	0.06	1.27	-3.10	-0.06	-0.17	0.91
H25	-1.31	1.06	-2.04	-0.25	0.09	0.42
H26	1.07	-1.22	0.02	-1.07	1.29	-0.92
H27	-2.37	-1.64	-0.64	-0.35	-0.11	0.21
H28	-4.13	-1.47	0.98	0.19	0.64	0.04
H29	-1.51	0.65	3.67	-0.12	-0.88	-1.03
H30	0.36	0.42	2.04	-0.64	-0.01	-0.55